# Geometry (calculated, isolated molecules, Å, at the energy minimum)

## CN(C)[C@@H]1CC[C@H](O)C[C@H]1C(C)(C)C, C12H25NO

Rotational constants (GHz): 0.896, 0.588, 0.480

39
CN(C)[C@@H]1CC[C@H](O)C[C@H]1C(C)(C)C
C -0.009 -1.082 -2.463
H -1.383 -2.653 -1.919
C 2.052 -0.848 1.483
H -0.455 3.081 0.253
H -0.501 -0.538 -3.270
H -1.288 -2.321 0.475
H 0.130 -2.585 2.282
C 0.279 0.589 -0.557
C 0.541 0.817 2.544
H -1.041 -1.415 2.898
H 1.141 0.747 3.453
H 2.539 -0.068 0.897
H -1.246 -0.035 0.823
H 2.602 -0.948 2.419
H 0.930 1.649 1.957
C -0.381 2.243 -2.225
H 0.348 -2.399 -0.162
H -0.182 1.607 -3.081
H 1.495 0.487 -2.356
H -1.184 2.928 -2.494
H -1.604 1.867 0.839
H 0.519 2.837 -2.007
C 0.590 -0.508 1.781
C -0.275 -0.412 0.496
C -1.258 2.392 -0.046
C 0.020 -1.587 2.704
H 2.147 -1.791 0.944
H 1.036 1.236 -0.091
H 0.544 -1.570 3.660
H -2.023 0.027 -1.455
C -0.560 -1.788 -0.135
N -0.806 1.457 -1.071
O -2.292 -0.900 -1.590
H 0.557 -1.892 -2.927
H 1.724 -0.806 -1.217
C -1.099 -1.666 -1.555
H -0.482 1.058 2.837
C 0.960 -0.185 -1.686
H -2.087 2.977 -0.439

## COC(=O)[C@@H]1C[C@H](Br)CC[C@H]1S, C8H13BrO2S

Rotational constants (GHz): 0.797, 0.510, 0.367

25
COC(=O)[C@@H]1C[C@H](Br)CC[C@H]1S
C -1.567 0.229 -0.515
H 2.070 -2.887 -1.977
H -2.350 1.636 -2.272
C -1.083 0.979 1.855
H 0.026 0.727 -1.874
O 1.855 -0.972 -1.198
H -1.232 0.743 2.907
S -2.463 1.764 -0.945
C -0.077 0.335 -0.858
H 3.554 -2.014 -1.496
Br 1.324 -0.535 2.193
H 1.735 1.274 -0.139
H -2.010 -0.579 -1.089
C 0.668 1.304 0.068
H -2.847 -0.069 1.191
O -0.049 -2.088 -0.797
H 2.471 -2.710 -0.258
C 0.400 1.082 1.547
C -1.779 -0.049 0.972
H -1.511 1.972 1.682
H 0.864 1.871 2.131
H -1.382 -1.042 1.182
H 0.310 2.311 -0.159
C 0.547 -1.048 -0.918
C 2.526 -2.237 -1.235

## COC(=O)[C@@H]1C[C@@H](C2CC2)CC[C@@H]1[N+](=O)[O-], C11H17NO4

Rotational constants (GHz): 0.751, 0.394, 0.293

33
COC(=O)[C@@H]1C[C@@H](C2CC2)CC[C@@H]1[N+](=O)[O-]
H 1.860 1.402 3.023
C -2.475 2.354 0.164
C -2.249 1.125 -0.669
H -2.820 3.252 -0.325
H -1.532 -1.222 -1.874
O 2.365 1.151 1.023
H -2.288 -1.589 -0.333
C 1.401 -0.179 -0.650
C -3.426 1.190 0.260
H -1.803 2.517 0.994
H -0.114 -2.239 0.642
H 2.259 0.162 -1.225
N 2.248 -2.523 -0.660
H 0.062 0.719 -2.071
H 0.407 1.734 -0.679
H -3.384 0.583 1.153
C -0.216 -2.159 -0.438
C -1.368 -1.222 -0.791
H 1.047 -1.689 -2.108
C -1.099 0.211 -0.342
O 3.357 -2.012 -0.605
H -4.411 1.305 -0.165
O 2.017 -3.708 -0.501
H -2.469 1.216 -1.726
C 1.773 -0.031 0.809
O 1.558 -0.836 1.679
H 3.416 0.608 2.728
C 2.741 1.387 2.386
H -0.969 0.209 0.748
H 3.233 2.353 2.388
C 1.083 -1.622 -1.017
C 0.192 0.710 -0.985
H -0.396 -3.157 -0.831